**Computed geometry and vibrations (gas phase, Å, at the energy minimum)**

**O=[N+]([O-])[C@@H]1N[C@@]2(/C=N\O)CC[C@@H]2S1, C6H9N3O3S**

Frequencies (harmonic, cm-1): 38, 71, 84, 138, 197, 212, 241, 263, 304, 357, 398, 425, 439, 513, 536, 573, 585, 625, 684, 714, 763, 788, 817, 861, 867, 876, 888, 908, 936, 981, 1052, 1086, 1102, 1130, 1153, 1182, 1212, 1222, 1240, 1259, 1307, 1327, 1332, 1371, 1379, 1394, 1425, 1490, 1510, 1618, 1697, 3069, 3091, 3100, 3107, 3160, 3170, 3183, 3504, 3843
Zero-point energy: 4.513 eV
Entropy at 298.15 K (vibrations below 60 cm^-1 counted as 60): 445.6 J/(mol K)
Rotational constants (GHz): 1.022, 0.752, 0.510

22
C6H9N3O3S
O 0.840 -2.575 -1.470
N 0.216 -1.799 -2.170
O -0.508 -2.095 -3.103
C 0.404 -0.291 -1.922
N 1.138 -0.003 -0.709
C 0.147 0.360 0.296
C -0.617 -0.839 0.815
N -0.099 -1.768 1.519
O 1.266 -1.514 1.739
C 0.207 1.405 1.449
C -1.215 1.862 0.954
C -0.723 1.355 -0.420
S -1.287 0.474 -1.894
H 0.941 0.021 -2.815
H 1.685 -0.818 -0.450
H -1.667 -0.978 0.592
H 1.542 -2.290 2.232
H 0.957 2.171 1.264
H 0.295 1.010 2.456
H -2.003 1.262 1.399
H -1.464 2.915 1.015
H -0.052 2.134 -0.780

**O=[N+]([O-])[C@@H]1N[C@@]2(/C=N\O)CC[C@H]2S1, C6H9N3O3S**

Frequencies (harmonic, cm-1): 27, 58, 74, 124, 157, 184, 214, 247, 289, 357, 371, 415, 424, 498, 552, 567, 605, 625, 666, 721, 733, 760, 816, 841, 865, 868, 900, 912, 951, 974, 996, 1067, 1106, 1140, 1150, 1199, 1233, 1249, 1262, 1267, 1286, 1298, 1319, 1332, 1370, 1392, 1452, 1478, 1496, 1621, 1703, 3082, 3090, 3108, 3124, 3148, 3160, 3180, 3569, 3846
Zero-point energy: 4.495 eV
Entropy at 298.15 K (vibrations below 60 cm^-1 counted as 60): 455.0 J/(mol K)
Rotational constants (GHz): 0.992, 0.727, 0.484

22
C6H9N3O3S
O -0.256 2.579 -1.208
N -0.145 2.829 -0.021
O -0.336 3.909 0.509
C 0.274 1.681 0.936
N 0.848 0.563 0.305
C -0.111 -0.438 -0.153
C -0.571 -0.280 -1.572
N 0.172 -0.397 -2.601
O 1.508 -0.635 -2.212
C 0.327 -1.861 0.287
C -0.432 -1.654 1.617
C -1.176 -0.469 0.960
S -1.223 1.133 1.789
H 0.952 2.189 1.617
H 1.559 0.777 -0.380
H -1.612 -0.075 -1.791
H 1.956 -0.698 -3.058
H -0.129 -2.624 -0.341
H 1.400 -2.013 0.332
H -1.053 -2.474 1.968
H 0.218 -1.316 2.419
H -2.169 -0.726 0.597

**O=[N+]([O-])[C@@H]1NC[C@H](CO/C=N/O)CCS1, C7H13N3O4S**

Frequencies (harmonic, cm-1): 27, 39, 63, 71, 85, 131, 168, 173, 207, 241, 266, 275, 296, 302, 354, 379, 388, 392, 431, 446, 526, 537, 574, 632, 684, 724, 755, 818, 831, 858, 881, 897, 950, 956, 968, 1012, 1035, 1056, 1095, 1128, 1167, 1202, 1226, 1248, 1253, 1264, 1277, 1303, 1307, 1319, 1338, 1355, 1380, 1394, 1404, 1418, 1429, 1448, 1457, 1484, 1496, 1507, 1515, 1612, 1702, 3019, 3032, 3035, 3045, 3060, 3070, 3089, 3094, 3117, 3121, 3185, 3588, 3858
Zero-point energy: 6.042 eV
Entropy at 298.15 K (vibrations below 60 cm^-1 counted as 60): 523.6 J/(mol K)
Rotational constants (GHz): 1.048, 0.228, 0.203

28
C7H13N3O4S
O -1.160 1.874 -3.208
N 0.050 2.017 -3.235
O 0.647 3.008 -3.616
C 0.927 0.799 -2.799
N 0.204 -0.209 -2.160
C -0.406 0.086 -0.861
C 0.358 -0.580 0.279
C -0.445 -0.515 1.561
O -1.636 -1.289 1.375
C -2.454 -1.351 2.431
N -2.196 -0.758 3.526
O -3.238 -1.015 4.444
C 1.729 0.039 0.535
C 2.635 0.146 -0.687
S 2.259 1.525 -1.799
H 1.309 0.447 -3.755
H -0.444 -0.646 -2.796
H -1.426 -0.290 -0.873
H -0.464 1.165 -0.694
H 0.489 -1.632 0.013
H -0.722 0.512 1.810
H 0.114 -0.922 2.405
H -3.342 -1.948 2.263
H -2.951 -0.524 5.216
H 1.606 1.039 0.961
H 2.244 -0.565 1.287
H 2.662 -0.781 -1.256
H 3.653 0.369 -0.367